**Reaction enthalpies from bond strengths, calculated (gas phase, 298.15 K, bond dissociation enthalpies in kJ/mol, from a machine-learned potential, ±2 kJ/mol)**

O=P(O)(O)OC(S)CO + N -> NCO + O=P(O)(O)OCS: ΔH 45.9 kJ/mol
  broken: C-C in O=P(O)(O)OC(S)CO 369.6, N-H in N 448.6
  formed: C-N in NCO 368.7, C-H in O=P(O)(O)OCS 403.6

CCc1ccnc(O)c1 + O -> OCc1ccnc(O)c1 + C: ΔH 44.9 kJ/mol
  broken: C-C in CCc1ccnc(O)c1 330.8, O-H in O 496.4
  formed: C-O in OCc1ccnc(O)c1 344.3, C-H in C 438.0

COc1ccnc(O)c1 + CCl -> CO + COc1ccnc(Cl)c1: ΔH 59.2 kJ/mol
  broken: O-C in COc1ccnc(O)c1 482.0, C-Cl in CCl 349.7
  formed: O-C in CO 384.1, C-Cl in COc1ccnc(Cl)c1 388.4